# Geometry (computed, gas phase, Å, at the energy minimum)

17
C4H7BrN2O3
O 0.33 -2.10 -0.18
N -2.32 -0.27 -0.41
H -0.05 2.20 -0.57
O -3.32 -0.45 -1.07
H -0.30 1.62 1.08
C 0.28 1.47 0.17
C 0.68 -0.98 0.14
O -2.26 -0.20 0.81
N 0.09 0.14 -0.39
Br 3.41 -0.18 0.26
H 1.33 1.65 0.36
C 1.79 -0.78 1.15
H 2.01 -1.74 1.59
H 1.55 -0.05 1.91
H -1.24 0.76 -1.86
H -0.93 -1.00 -1.78
C -1.03 -0.08 -1.21

Structure: CN(C[N+](=O)[O-])C(=O)CBr

18
C5H7N3O3
N -0.11 0.03 0.43
O 2.53 0.17 0.30
H -0.92 1.09 -2.63
O -0.06 2.07 -0.56
O 2.72 0.99 2.30
H -0.96 -1.75 -0.31
H 0.40 -0.00 2.45
C 0.56 0.58 1.55
C -0.12 -1.42 0.30
C -0.89 0.29 -1.90
H -0.24 -0.50 -2.28
C -0.32 0.88 -0.62
H 0.31 1.62 1.69
H -0.26 -1.85 1.29
N -3.29 -0.71 -1.55
N 2.08 0.58 1.36
H 0.81 -1.79 -0.12
C -2.23 -0.26 -1.72

Structure: CN(C[N+](=O)[O-])C(=O)CC#N

29
C8H16N2O3
C 0.25 -0.91 2.92
O -0.62 2.62 -4.07
H 2.42 -1.21 0.26
C 0.87 -0.47 1.59
C 1.93 -1.49 1.19
H -1.05 0.25 0.92
N -0.95 -0.02 -1.75
H -0.21 -1.90 2.83
H -0.52 -0.21 3.25
C -2.35 -0.13 -1.35
H -2.94 -0.32 -2.24
C 0.09 -0.02 -0.84
H 2.69 -1.56 1.97
O 1.21 0.29 -1.20
C -0.68 0.55 -3.01
H -2.71 0.79 -0.89
H 1.49 -2.48 1.07
H 0.74 1.64 2.07
C 1.49 0.91 1.78
H -2.49 -0.96 -0.67
C -0.27 -0.43 0.57
H -0.74 -1.42 0.52
H -1.38 0.23 -3.77
O -1.08 2.63 -1.95
H 1.97 1.25 0.86
H 0.35 0.37 -3.31
H 1.01 -0.96 3.70
H 2.25 0.87 2.57
N -0.80 2.08 -3.00

Structure: CN(C[N+](=O)[O-])C(=O)CC(C)(C)C

21
C5H9N3O4
C 0.69 2.12 -0.30
O 1.02 2.74 0.69
C 0.59 -0.30 -0.89
C 1.48 0.92 -0.80
O -2.22 -0.32 0.25
H -1.02 3.12 -0.70
N 0.34 -1.00 0.27
N -2.04 -1.53 0.18
O -2.90 -2.39 0.12
O 0.08 -0.63 -1.94
H -0.54 -2.72 1.01
H 0.87 -1.30 2.27
H -0.51 -2.57 -0.77
H 1.82 1.11 -1.81
H 2.33 0.78 -0.15
C 0.60 -0.47 1.61
H 1.41 0.24 1.59
N -0.39 2.43 -1.06
C -0.60 -2.04 0.17
H -0.72 1.78 -1.75
H -0.28 0.03 2.00

Structure: CN(C[N+](=O)[O-])C(=O)CC(N)=O

19
C5H8N2O4
N -0.15 1.37 2.34
O 0.29 0.30 2.69
H 0.16 2.35 0.52
C -0.50 1.57 0.86
O -0.36 2.34 3.05
H 2.28 -1.32 -1.04
O 1.84 0.97 -0.24
H -1.19 -1.27 1.11
C -1.34 -0.65 0.22
H -1.54 1.89 0.87
H 1.18 -0.44 -3.09
N -0.32 0.38 0.11
C 0.67 -1.15 -2.42
O -0.26 -1.82 -2.81
C 1.20 -1.20 -1.00
H -1.35 -1.28 -0.67
C 0.96 0.14 -0.33
H 0.74 -2.03 -0.47
H -2.31 -0.16 0.29

Structure: CN(C[N+](=O)[O-])C(=O)CC=O

19
C4H9N3O3
H -2.46 -1.05 0.53
C -0.63 0.56 1.54
N 3.06 0.13 -0.63
H -1.48 -1.69 -0.83
H -1.48 0.24 2.14
H 0.25 0.52 2.16
O -3.35 -0.12 -1.64
H 2.86 0.56 -1.52
H 3.23 -0.85 -0.84
H 1.66 1.29 0.38
O 0.68 -1.06 -1.38
O -1.72 1.27 -1.28
H -0.80 1.58 1.20
N -2.30 0.21 -1.13
N -0.50 -0.37 0.42
C 0.65 -0.45 -0.34
C -1.68 -0.83 -0.19
C 1.89 0.24 0.22
H 2.12 -0.18 1.20

Structure: CN(C[N+](=O)[O-])C(=O)CN